Acidities (computed, isolated molecules, 298.15 K, ±0.6 kcal/mol)

**O=C(O)C1COC(c2ccccc2)C1**

ion formed	atom	deprotonation enthalpy (kcal/mol)
O=C([O-])C1COC(c2ccccc2)C1	O	337.4
O=C(O)[C-]1COC(c2ccccc2)C1	C	360.3

**NC(=O)N1CCCOC1**

ion formed	atom	deprotonation enthalpy (kcal/mol)
[NH-]C(=O)N1CCCOC1	N	357.8

**COC(N)C(=O)OCOC(C)=O**

ion formed	atom	deprotonation enthalpy (kcal/mol)
[CH2-]C(=O)OCOC(=O)C(N)OC	C	358.0
CO[C-](N)C(=O)OCOC(C)=O	C	365.2
COC([NH-])C(=O)OCOC(C)=O	N	374.1

**C#CCNC(=O)c1cccc(C(F)(F)F)c1**

ion formed	atom	deprotonation enthalpy (kcal/mol)
C#CC[N-]C(=O)c1cccc(C(F)(F)F)c1	N	340.9
[C-]#CCNC(=O)c1cccc(C(F)(F)F)c1	C	365.6

**COCCOC(=O)O**

ion formed	atom	deprotonation enthalpy (kcal/mol)
COCCOC(=O)[O-]	O	336.4

**C#CCNC(=O)c1cccc(C2CC2)c1**

ion formed	atom	deprotonation enthalpy (kcal/mol)
C#CC[N-]C(=O)c1cccc(C2CC2)c1	N	347.6
[C-]#CCNC(=O)c1cccc(C2CC2)c1	C	369.1